## Conformers, calculated (gas phase, atoms numbered as in the SMILES, hydrogens last, machine-learned potential, ±0.4 kJ/mol)

### O=C[C@H](/C=C\OC(F)(F)F)CO

{"conformer": "1", "shape": "O1-C2-C3-C4 120°; C2-C3-C4-C5 90°; C4-C5-O6-C7 168°; C5-O6-C7-F8 -180°; C2-C3-C11-O12 64°; hydrogen bond O12-H···O1 2.19 Å", "relative_energy_kj_per_mol": 0.00}
{"conformer": "2", "shape": "O1-C2-C3-C4 119°; C2-C3-C4-C5 92°; C4-C5-O6-C7 -175°; C5-O6-C7-F8 -178°; C2-C3-C11-O12 64°; hydrogen bond O12-H···O1 2.20 Å", "relative_energy_kj_per_mol": 0.25}
{"conformer": "3", "shape": "O1-C2-C3-C4 123°; C2-C3-C4-C5 98°; C4-C5-O6-C7 -180°; C5-O6-C7-F8 -179°; C2-C3-C11-O12 -61°; hydrogen bond O12-H···O1 2.19 Å", "relative_energy_kj_per_mol": 3.24}
{"conformer": "4", "shape": "O1-C2-C3-C4 141°; C2-C3-C4-C5 -46°; C4-C5-O6-C7 -176°; C5-O6-C7-F8 61°; C2-C3-C11-O12 -64°; hydrogen bond O12-H···O1 2.12 Å", "relative_energy_kj_per_mol": 5.71}

### ONc1cc(OC(F)(F)F)sn1

{"conformer": "1", "shape": "H13-O1-N2-C3 128°; O1-N2-C3-C4 -39°; C4-C5-O6-C7 1°; C5-O6-C7-F8 -61°", "relative_energy_kj_per_mol": 0.00}
{"conformer": "2", "shape": "H13-O1-N2-C3 127°; O1-N2-C3-C4 -38°; C4-C5-O6-C7 -178°; C5-O6-C7-F8 61°", "relative_energy_kj_per_mol": 3.45}
{"conformer": "3", "shape": "H13-O1-N2-C3 5°; O1-N2-C3-C4 -173°; C4-C5-O6-C7 1°; C5-O6-C7-F8 60°; hydrogen bond O1-H···N12 1.99 Å", "relative_energy_kj_per_mol": 7.52}
{"conformer": "4", "shape": "H13-O1-N2-C3 -5°; O1-N2-C3-C4 172°; C4-C5-O6-C7 -143°; C5-O6-C7-F8 -61°; hydrogen bond O1-H···N12 1.99 Å", "relative_energy_kj_per_mol": 8.09}
{"conformer": "5", "shape": "H13-O1-N2-C3 -60°; O1-N2-C3-C4 -40°; C4-C5-O6-C7 1°; C5-O6-C7-F8 -61°", "relative_energy_kj_per_mol": 11.25}